## Bond strengths, computed (gas phase, 298.15 K, ±0.02 eV)

### N#Cc1nccc(Br)n1

bond	radicals formed	bond dissociation enthalpy (eV)
C-Br	N#Cc1n[c]ccn1 + [Br]	3.327
C-H	N#Cc1n[c]cc(Br)n1 + [H]	4.711
C-H	N#Cc1nc[c]c(Br)n1 + [H]	5.039
C-C	[C]#N + Brc1ccn[c]n1	5.389

### N#Cc1nccc(C2CC2)n1

bond	radicals formed	bond dissociation enthalpy (eV)
C-H	N#Cc1nccc([C]2CC2)n1 + [H]	4.443
C-H	N#Cc1n[c]cc(C2CC2)n1 + [H]	4.686
C-H	N#Cc1nccc(C2[CH]C2)n1 + [H]	4.813
C-C	N#Cc1n[c]ccn1 + [CH]1CC1	4.929
C-H	N#Cc1nc[c]c(C2CC2)n1 + [H]	4.979
C-C	[C]#N + [c]1nccc(C2CC2)n1	5.427

### N#Cc1nccc(C=O)n1

bond	radicals formed	bond dissociation enthalpy (eV)
C-C	N#Cc1n[c]ccn1 + [CH]=O	3.990
C-H	N#Cc1nccc([C]=O)n1 + [H]	4.096
C-H	N#Cc1n[c]cc(C=O)n1 + [H]	4.710
C-H	N#Cc1nc[c]c(C=O)n1 + [H]	5.079
C-C	[C]#N + O=Cc1ccn[c]n1	5.394

### N#Cc1nccc(Cl)n1

bond	radicals formed	bond dissociation enthalpy (eV)
C-Cl	N#Cc1n[c]ccn1 + [Cl]	3.997
C-H	N#Cc1n[c]cc(Cl)n1 + [H]	4.721
C-H	N#Cc1nc[c]c(Cl)n1 + [H]	5.050
C-C	[C]#N + Clc1ccn[c]n1	5.388

### N#Cc1nccc([SiH3])n1

bond	radicals formed	bond dissociation enthalpy (eV)
Si-H	N#Cc1nccc([SiH2])n1 + [H]	3.925
C-Si	N#Cc1n[c]ccn1 + [SiH3]	3.976
C-H	N#Cc1n[c]cc([SiH3])n1 + [H]	4.647
C-H	N#Cc1nc[c]c([SiH3])n1 + [H]	4.950
C-C	[C]#N + [SiH3]c1ccn[c]n1	5.403

### N#Cc1ncccn1

bond	radicals formed	bond dissociation enthalpy (eV)
C-H	N#Cc1n[c]ccn1 + [H]	4.681
C-H	N#Cc1nc[c]cn1 + [H]	4.993
C-C	[C]#N + [c]1ncccn1	5.411

### NC(=O)c1ccnc(C(N)=O)n1

bond	radicals formed	bond dissociation enthalpy (eV)
C-C	NC(=O)c1ccn[c]n1 + N[C]=O	4.242
C-C	N[C]=O + NC(=O)c1n[c]ccn1	4.324
C-N	NC(=O)c1ccnc([C]=O)n1 + [NH2]	4.496
C-N	[NH2] + NC(=O)c1nccc([C]=O)n1	4.675
C-H	NC(=O)c1c[c]nc(C(N)=O)n1 + [H]	4.690
N-H	[NH]C(=O)c1nccc(C(N)=O)n1 + [H]	5.041
C-H	NC(=O)c1[c]cnc(C(N)=O)n1 + [H]	5.089
N-H	[NH]C(=O)c1ccnc(C(N)=O)n1 + [H]	5.110

### NC(=O)c1ccnc(F)n1

bond	radicals formed	bond dissociation enthalpy (eV)
C-C	N[C]=O + Fc1n[c]ccn1	4.306
C-N	[NH2] + O=[C]c1ccnc(F)n1	4.627
C-H	NC(=O)c1c[c]nc(F)n1 + [H]	4.717
N-H	[NH]C(=O)c1ccnc(F)n1 + [H]	5.098
C-H	NC(=O)c1[c]cnc(F)n1 + [H]	5.136
C-F	NC(=O)c1ccn[c]n1 + [F]	5.610